**Computed enthalpies of homolysis of SC1CCNC2CC12 (isolated molecules, 298.15 K, ±1.9 kJ/mol)**

bond: radicals formed, enthalpy of homolysis (kJ/mol)
C-H: SC1CCNC2[CH]C12 + [H], 453.4
C-H: SC1CCNC2C[C]12 + [H], 444.4
C-H: SC1[CH]CNC2CC12 + [H], 419.2
C-H: SC1CCN[C]2CC21 + [H], 416.5
N-H: SC1CC[N]C2CC12 + [H], 382.5
C-H: SC1C[CH]NC2CC12 + [H], 381.0
C-H: S[C]1CCNC2CC12 + [H], 378.6
S-H: [S]C1CCNC2CC12 + [H], 368.4
C-S: [SH] + [CH]1CCNC2CC12, 298.2